Calculated heats of reaction (gas phase, 298.15 K, ±3 kJ/mol)

reaction	ΔH (kJ/mol)	Gibbs energy of reaction (kJ/mol)
Fc1cc(C2CC2)on1 + hydrogen ([H][H]) -> CC(C)c1cc(F)no1	-157.2	-123.9
Fc1cc(C2CC2)on1 + chlorine (ClCl) -> Fc1cc(C2(Cl)CC2)on1 + hydrogen chloride (Cl)	-106.0	-102.9
Fc1cc(C2CC2)on1 + chlorine (ClCl) -> Fc1noc(C2CC2)c1Cl + hydrogen chloride (Cl)	-98.3	-95.4
Fc1cc(C2CC2)on1 + hydrogen ([H][H]) -> CCCc1cc(F)no1	-153.1	-120.5
Fc1cc(C2CC2)on1 + chlorine (ClCl) -> Fc1cc(C2CC2Cl)on1 + hydrogen chloride (Cl)	-116.8	-114.3
Fc1cc(C2CC2)on1 + nitric acid (O[N+](=O)[O-]) -> O=[N+]([O-])c1c(F)noc1C1CC1 + water (O)	-95.7	-89.5
C=CC=C=CCC(=C)C + water (O) -> C=CC=C=CCC(C)(C)O	-55.0	-6.0
C=CC=C=CCC(=C)C + hydrogen ([H][H]) -> C=CC=CCCC(=C)C	-166.7	-129.5
C=CC=C=CCC(=C)C + hydrogen ([H][H]) -> C=C(C)CC=C=CCC	-111.1	-76.5
C=CC=C=CCC(=C)C + hydrogen bromide (Br) -> C=CC=CC(Br)CC(=C)C	-120.3	-73.3
C=CC=C=CCC(=C)C + bromine (BrBr) -> C=CC=C=CCC(C)(Br)CBr	-127.2	-75.4
C=CC=C=CCC(=C)C + 1,3-butadiene (C=CC=C) -> C=CC1CC=CCC1=CCC(=C)C	-195.4	-130.9
C=CC=C=CCC(=C)C + bromine (BrBr) -> C=C(C)CC=C=CC(Br)CBr	-109.7	-59.2
C=CC=C=CCC(=C)C + chlorine (ClCl) -> C=CC=C=CC(Cl)C(=C)C + hydrogen chloride (Cl)	-121.4	-119.0
C#CCBS(C)=O + hydrogen ([H][H]) -> C=CCBS(C)=O	-177.9	-137.1
C#CCBS(C)=O + methane (C) -> acetylene (C#C) + CCBS(C)=O	35.1	33.7
C#CCBS(C)=O + methane (C) -> propyne (C#CC) + CBS(C)=O	1.8	-6.8
C#CCBS(C)=O + chlorine (ClCl) -> C#CCBS(=O)CCl + hydrogen chloride (Cl)	-101.4	-97.9
O=C(O)C1CN1CF + chlorine (ClCl) -> O=C(O)C1CN1C(F)Cl + hydrogen chloride (Cl)	-122.4	-120.2
O=C(O)C1CN1CF + methanol (CO) -> COC(=O)C1CN1CF + water (O)	-20.2	-16.7
O=C(O)C1CN1CF + chlorine (ClCl) -> O=C(O)C1(Cl)CN1CF + hydrogen chloride (Cl)	-96.3	-94.5
O=C(O)C1CN1CF + methylamine (CN) -> CNC(=O)C1CN1CF + water (O)	-40.4	-39.5
O=C(O)C1CN1CF + methane (C) -> CC1CN1CF + formic acid (O=CO)	28.0	18.8
O=C(O)C1CN1CF -> FCN1CC1 + carbon dioxide (O=C=O)	-24.8	-69.9
C#CCC(N)(O)CC=O + hydrogen peroxide (OO) -> C#CCC(N)(O)CC(=O)O + water (O)	-372.5	-367.1
C#CCC(N)(O)CC=O + methane (C) -> C#CCC(N)(O)CC + formaldehyde (C=O)	44.6	38.3
C#CCC(N)(O)CC=O + chlorine (ClCl) -> C#CC(Cl)C(N)(O)CC=O + hydrogen chloride (Cl)	-103.2	-99.9
C#CCC(N)(O)CC=O + methanol (CO) -> C#CCC(N)(O)CC(O)OC	-59.9	-3.8
C#CCC(N)(O)CC=O + methane (C) -> ethylacetylene (C#CCC) + NC(O)CC=O	27.9	17.0
C#CCC(N)(O)CC=O + hydroxylamine (NO) -> C#CCC(N)(O)CC=NO + water (O)	-53.9	-50.4
C#CCC(N)(O)CC=O + hydrogen ([H][H]) -> C=CCC(N)(O)CC=O	-170.0	-132.8
C#CCC(N)(O)CC=O + hydrogen ([H][H]) -> C#CCC(N)(O)CCO	-76.0	-39.2
CC(C)(C#N)CBr + chlorine (ClCl) -> CC(C#N)(CCl)CBr + hydrogen chloride (Cl)	-110.4	-107.7
CC(C)(C#N)CBr + chlorine (ClCl) -> CC(C)(C#N)C(Cl)Br + hydrogen chloride (Cl)	-102.1	-99.0
CC(C)(C#N)CBr + hydrogen chloride (Cl) -> CC(C)(C#N)CCl + hydrogen bromide (Br)	8.4	8.2
CC(C)(C#N)CBr + methane (C) -> ethane (CC) + CC(C#N)CBr	21.2	15.8
CC(C)(C#N)CBr + water (O) -> CC(C)(CBr)C(N)=O	-76.0	-27.4
CC(C)(C#N)CBr + ammonia (N) -> CC(C)(C#N)CN + hydrogen bromide (Br)	12.6	14.9